Isomers (calculated, isolated molecules, 298.15 K)

C8H10ClNO2 (±0.2 kcal/mol)

isomer	relative enthalpy (kcal/mol)
C=C(C)[C@@H]1C(=O)NC(=O)[C@H]1CCl	0.0
C=C(C)[C@@H]1C(=O)NC(=O)[C@@H]1CCl	2.2

C11H12BrF (±0.6 kcal/mol)

isomer	relative enthalpy (kcal/mol)
Fc1ccc([C@@H]2CC[C@H](Br)C2)cc1	0.0
C=C(C)[C@@H](Br)Cc1ccc(F)cc1	12.1
C=CC[C@@H](Br)Cc1ccc(F)cc1	14.6
Fc1ccc([C@@H](Br)CC2CC2)cc1	21.6

C11H12FNO2 (±0.2 kcal/mol)

isomer	relative enthalpy (kcal/mol)
NCCC(=O)/C=C(\O)c1ccc(F)cc1	0.0
NCCC(=O)/C=C(/O)c1ccc(F)cc1	13.2

C14H18N5O2P (±0.9 kcal/mol)

isomer	relative enthalpy (kcal/mol)
CP(C)N1CCN(C(=O)Nc2cc3nccnc3cc2O)C1	0.0
CC(=O)[C@@](Nc1ccccc1)(c1ncnc(NO)n1)P(C)C	42.8
C#CC[P@@](C)c1ncnnc1/N=N/[C@@H]1[C@@H](C=O)CC[C@H]1OC	132.6

C11H13NO4 (±0.3 kcal/mol)

isomer	relative enthalpy (kcal/mol)
O=[N+]([O-])O[C@@H]1C[C@@H](Cc2ccccc2)CO1	0.0
O=[N+]([O-])O[C@@H]1C[C@H](Cc2ccccc2)CO1	0.0

C10H10FN3O2 (±0.7 kcal/mol)

isomer	relative enthalpy (kcal/mol)
COc1c(N)c(C#CC(N)=O)cc(N)c1F	0.0
N#C[C@@](N)(CF)Cc1ccc([N+](=O)[O-])cc1	33.6
C#Cc1nnnc(C(=O)OC(C)(C)C)c1F	51.7